Enthalpies of homolysis, calculated (gas phase, 298.15 K, ±0.5 kcal/mol)

**NCc1cc(S)cc(C(F)(F)F)n1**

bond	radicals formed	enthalpy of homolysis (kcal/mol)
C-N	amino radical ([NH2]) + [CH2]c1cc(S)cc(C(F)(F)F)n1	75.9
C-C	[CH2]N + FC(F)(F)c1cc(S)c[c]n1	94.0
C-S	NCc1c[c]cc(C(F)(F)F)n1 + sulfanyl radical ([SH])	88.2
C-C	NCc1cc(S)c[c]n1 + F[C](F)F	104.3
C-F	NCc1cc(S)cc([C](F)F)n1 + fluorine atom ([F])	119.6
N-H	[NH]Cc1cc(S)cc(C(F)(F)F)n1 + hydrogen atom ([H])	100.9
C-H	N[CH]c1cc(S)cc(C(F)(F)F)n1 + hydrogen atom ([H])	80.3
C-H	NCc1[c]c(S)cc(C(F)(F)F)n1 + hydrogen atom ([H])	114.5
S-H	NCc1cc([S])cc(C(F)(F)F)n1 + hydrogen atom ([H])	84.9
C-H	NCc1cc(S)[c]c(C(F)(F)F)n1 + hydrogen atom ([H])	114.9

**Nc1cc(F)nc(S)c1**

bond	radicals formed	enthalpy of homolysis (kcal/mol)
C-N	amino radical ([NH2]) + Fc1c[c]cc(S)n1	107.7
C-F	Nc1c[c]nc(S)c1 + fluorine atom ([F])	126.9
C-S	Nc1c[c]nc(F)c1 + sulfanyl radical ([SH])	86.1
N-H	[NH]c1cc(F)nc(S)c1 + hydrogen atom ([H])	98.1
C-H	Nc1[c]c(F)nc(S)c1 + hydrogen atom ([H])	116.7
S-H	Nc1cc(F)nc([S])c1 + hydrogen atom ([H])	86.2
C-H	Nc1[c]c(S)nc(F)c1 + hydrogen atom ([H])	115.7

**Nc1cc([N+](=O)[O-])cc(S)n1**

bond	radicals formed	enthalpy of homolysis (kcal/mol)
C-N	amino radical ([NH2]) + O=[N+]([O-])c1c[c]nc(S)c1	107.6
C-S	Nc1cc([N+](=O)[O-])c[c]n1 + sulfanyl radical ([SH])	85.7
N-H	[NH]c1cc([N+](=O)[O-])cc(S)n1 + hydrogen atom ([H])	96.9
C-H	Nc1[c]c([N+](=O)[O-])cc(S)n1 + hydrogen atom ([H])	116.9
C-H	Nc1cc([N+](=O)[O-])[c]c(S)n1 + hydrogen atom ([H])	117.7
S-H	Nc1cc([N+](=O)[O-])cc([S])n1 + hydrogen atom ([H])	86.3
C-N	Nc1c[c]cc(S)n1 + O=[N+][O-]	71.1

**O=C(O)c1cc(-c2ccccc2)cc(Br)n1**

bond	radicals formed	enthalpy of homolysis (kcal/mol)
C-O	O=[C]c1cc(-c2ccccc2)cc(Br)n1 + hydroxyl radical ([OH])	112.9
C-C	O=[C]O + Brc1cc(-c2ccccc2)c[c]n1	103.1
C-C	O=C(O)c1c[c]cc(Br)n1 + phenyl radical ([c]1ccccc1)	119.3
C-Br	O=C(O)c1cc(-c2ccccc2)c[c]n1 + bromine atom ([Br])	78.5
O-H	[O]C(=O)c1cc(-c2ccccc2)cc(Br)n1 + hydrogen atom ([H])	112.9
C-H	O=C(O)c1[c]c(-c2ccccc2)cc(Br)n1 + hydrogen atom ([H])	116.2
C-H	O=C(O)c1cc(-c2[c]cccc2)cc(Br)n1 + hydrogen atom ([H])	113.0
C-H	O=C(O)c1cc(-c2c[c]ccc2)cc(Br)n1 + hydrogen atom ([H])	113.1
C-H	O=C(O)c1cc(-c2cc[c]cc2)cc(Br)n1 + hydrogen atom ([H])	113.3
C-H	O=C(O)c1cc(-c2ccccc2)[c]c(Br)n1 + hydrogen atom ([H])	114.8

**O=C(O)c1cc(Cl)cc(Cl)n1**

bond	radicals formed	enthalpy of homolysis (kcal/mol)
C-O	O=[C]c1cc(Cl)cc(Cl)n1 + hydroxyl radical ([OH])	112.6
C-C	O=[C]O + Clc1c[c]nc(Cl)c1	101.9
C-Cl	O=C(O)c1c[c]cc(Cl)n1 + chlorine atom ([Cl])	95.7
C-Cl	O=C(O)c1cc(Cl)c[c]n1 + chlorine atom ([Cl])	93.3
O-H	[O]C(=O)c1cc(Cl)cc(Cl)n1 + hydrogen atom ([H])	113.0
C-H	O=C(O)c1[c]c(Cl)cc(Cl)n1 + hydrogen atom ([H])	118.5
C-H	O=C(O)c1cc(Cl)[c]c(Cl)n1 + hydrogen atom ([H])	117.2

**O=C(O)c1cc([N+](=O)[O-])cc(S)n1**

bond	radicals formed	enthalpy of homolysis (kcal/mol)
C-O	O=[C]c1cc([N+](=O)[O-])cc(S)n1 + hydroxyl radical ([OH])	111.8
C-C	O=[C]O + O=[N+]([O-])c1c[c]nc(S)c1	100.9
C-S	O=C(O)c1cc([N+](=O)[O-])c[c]n1 + sulfanyl radical ([SH])	86.6
O-H	[O]C(=O)c1cc([N+](=O)[O-])cc(S)n1 + hydrogen atom ([H])	112.0
C-H	O=C(O)c1[c]c([N+](=O)[O-])cc(S)n1 + hydrogen atom ([H])	119.8
C-H	O=C(O)c1cc([N+](=O)[O-])[c]c(S)n1 + hydrogen atom ([H])	117.2
S-H	O=C(O)c1cc([N+](=O)[O-])cc([S])n1 + hydrogen atom ([H])	87.1
C-N	O=C(O)c1c[c]cc(S)n1 + O=[N+][O-]	68.5